Relaxed molecules: computed positions (Å); atoms in the order of the SMILES, hydrogens last

CC(=O)O[C@@H]1[C@H]2CCC[C@H]21:

| atom | x (Å) | y (Å) | z (Å) |
| --- | --- | --- | --- |
| C1 | -0.498 | -2.466 | -2.923 |
| C2 | -0.651 | -1.218 | -2.106 |
| O3 | -1.522 | -0.399 | -2.233 |
| O4 | 0.334 | -1.124 | -1.185 |
| C5 | 0.254 | 0.017 | -0.353 |
| C6 | 1.038 | -0.100 | 0.908 |
| C7 | 1.469 | 1.195 | 1.561 |
| C8 | 0.214 | 2.083 | 1.530 |
| C9 | -0.976 | 1.113 | 1.607 |
| C10 | -0.480 | -0.150 | 0.938 |
| H11 | 0.519 | -2.545 | -3.298 |
| H12 | -1.207 | -2.449 | -3.742 |
| H13 | -0.686 | -3.333 | -2.292 |
| H14 | 0.195 | 0.945 | -0.903 |
| H15 | 1.621 | -0.999 | 1.039 |
| H16 | 2.317 | 1.664 | 1.062 |
| H17 | 1.763 | 0.989 | 2.591 |
| H18 | 0.177 | 2.639 | 0.594 |
| H19 | 0.206 | 2.816 | 2.335 |
| H20 | -1.220 | 0.891 | 2.647 |
| H21 | -1.869 | 1.518 | 1.133 |
| H22 | -0.996 | -1.087 | 1.087 |

C=C/C=C(/C(=O)S)c1ccc(Cl)cc1:

| atom | x (Å) | y (Å) | z (Å) |
| --- | --- | --- | --- |
| C1 | -2.086 | -1.375 | 2.847 |
| C2 | -1.380 | -0.870 | 1.824 |
| C3 | 0.036 | -1.122 | 1.669 |
| C4 | 0.798 | -0.643 | 0.665 |
| C5 | 2.244 | -1.007 | 0.670 |
| O6 | 2.765 | -1.699 | 1.510 |
| S7 | 3.159 | -0.317 | -0.703 |
| C8 | 0.264 | 0.215 | -0.423 |
| C9 | 0.252 | 1.603 | -0.289 |
| C10 | -0.245 | 2.412 | -1.303 |
| C11 | -0.733 | 1.821 | -2.460 |
| Cl12 | -1.352 | 2.821 | -3.728 |
| C13 | -0.733 | 0.441 | -2.617 |
| C14 | -0.231 | -0.355 | -1.596 |
| H15 | -3.142 | -1.179 | 2.952 |
| H16 | -1.612 | -1.992 | 3.598 |
| H17 | -1.870 | -0.253 | 1.081 |
| H18 | 0.526 | -1.739 | 2.413 |
| H19 | 4.302 | -0.878 | -0.292 |
| H20 | 0.638 | 2.054 | 0.615 |
| H21 | -0.256 | 3.487 | -1.201 |
| H22 | -1.119 | 0.002 | -3.525 |
| H23 | -0.224 | -1.431 | -1.709 |

Clc1ccc([C@@H]2CC[C@@H](Br)CC2)cc1:

| atom | x (Å) | y (Å) | z (Å) |
| --- | --- | --- | --- |
| Cl1 | -5.543 | -1.202 | -0.735 |
| C2 | -3.897 | -0.773 | -0.411 |
| C3 | -3.596 | 0.003 | 0.698 |
| C4 | -2.269 | 0.339 | 0.947 |
| C5 | -1.242 | -0.087 | 0.107 |
| C6 | 0.190 | 0.286 | 0.395 |
| C7 | 0.800 | 1.135 | -0.724 |
| C8 | 2.237 | 1.537 | -0.399 |
| C9 | 3.075 | 0.300 | -0.141 |
| Br10 | 4.908 | 0.824 | 0.302 |
| C11 | 2.503 | -0.550 | 0.976 |
| C12 | 1.064 | -0.945 | 0.648 |
| C13 | -1.578 | -0.865 | -1.002 |
| C14 | -2.896 | -1.211 | -1.269 |
| H15 | -4.388 | 0.336 | 1.353 |
| H16 | -2.031 | 0.944 | 1.812 |
| H17 | 0.197 | 0.890 | 1.309 |
| H18 | 0.192 | 2.026 | -0.889 |
| H19 | 0.780 | 0.564 | -1.658 |
| H20 | 2.253 | 2.165 | 0.495 |
| H21 | 2.668 | 2.120 | -1.212 |
| H22 | 3.181 | -0.287 | -1.052 |
| H23 | 3.121 | -1.433 | 1.130 |
| H24 | 2.526 | 0.029 | 1.903 |
| H25 | 0.646 | -1.537 | 1.463 |
| H26 | 1.052 | -1.582 | -0.242 |
| H27 | -0.804 | -1.211 | -1.675 |
| H28 | -3.151 | -1.814 | -2.128 |